**Computed geometry (gas phase, Å, at the energy minimum)**

33
C11H19NO2
C -0.160 -2.933 -0.226
H -0.865 2.720 -2.966
C -0.071 -0.410 -0.012
H -0.651 2.544 1.437
C 0.363 2.160 1.263
C 0.013 -3.277 1.250
C 0.605 1.966 -0.216
H -1.870 -1.610 -0.047
C 0.354 3.105 -1.195
O -0.347 -1.142 2.333
C -0.320 0.889 -0.755
H -0.955 -3.530 1.689
H 0.860 -2.557 3.089
C 0.070 2.364 -2.527
C -0.875 -1.611 -0.503
C -0.365 -0.072 1.457
H -0.698 -3.746 -0.716
O 0.533 0.917 1.937
H -0.691 0.453 -2.735
H 0.645 -4.165 1.337
H 1.625 1.596 -0.346
H 1.525 -1.761 1.668
H 1.074 2.848 1.716
H -1.020 -1.525 -1.582
H -0.521 3.680 -0.886
H 1.193 3.793 -1.277
H -1.363 1.205 -0.568
H 0.825 -2.885 -0.700
H 0.862 2.525 -3.256
H 0.995 -0.630 -0.116
H -1.384 0.333 1.524
C 0.611 -2.171 2.103
N 0.004 0.925 -2.174
SMILES: C1CC[C@@H]2[C@@H](OC1)OC[C@@H]1CCN[C@H]12